Enthalpies of isomers, computed (gas phase, 298.15 K, ±0.2 kcal/mol)

C6H10N2O4:

isomer: enthalpy above the lowest of these (kcal/mol)
O=C(O)[C@H]1NCCC[C@H]1[N+](=O)[O-]: 0.0
O=C(O)[C@H]1NCCC[C@@H]1[N+](=O)[O-]: 0.8

C11H17N3O:

CC(=O)N[C@H]1C[C@H](C#N)[C@@H]2C[C@@]21N(C)C: 0.0
CC(=O)N[C@H]1C[C@@H](C#N)[C@H]2C[C@@]12N(C)C: 0.3
CC(=O)N[C@H]1C[C@H](C#N)[C@H]2C[C@@]12N(C)C: 0.6

C9H13NO4:

COC(=O)C/C=C/C(=O)CNC(C)=O: 0.0
COC(=O)C/C=C\C(=O)CNC(C)=O: 0.3

C7H9NO3S:

C=C[C@H](OC(=O)CC#N)[S@](C)=O: 1.3
C=C[C@H](OC(=O)CC#N)[S@@](C)=O: 0.0

C15H25NO4S:

CC(=O)[C@](C)(O[C@@]1(S)C[C@@H](CCO)C1)C(=O)N1CCCC1: 0.0
CC(=O)[C@](C)(O[C@@]1(S)C[C@H](CCO)C1)C(=O)N1CCCC1: 3.5

C8H9FO:

C=C/C=C(\CF)C(=O)C=C: 0.0
C=C/C=C(/CF)C(=O)C=C: 0.9

C9H11NO:

C[C@H](O)/C=C/c1ccncc1: 0.0
C[C@H](O)/C=C\c1ccncc1: 2.3

C12H17P:

CP(C)[C@H]1C[C@@H]1Cc1ccccc1: 0.0
CP(C)[C@H]1C[C@H]1Cc1ccccc1: 0.8